Conformers (calculated, isolated molecules, atoms numbered as in the SMILES, hydrogens last, machine-learned potential, ±0.004 eV)

CC(=O)c1nnnn1[Si@@](C)(CCSc1ncon1)CC(=O)O:

conformer	shape	relative energy (eV)
1	C1-C2-C4-N5 -1°; N7-N8-Si9-C10 119°; N8-Si9-C11-C12 47°; Si9-C11-C12-S13 -67°; C11-C12-S13-C14 -68°; hydrogen bond O22-H···N7 1.96 Å	0.000
2	C1-C2-C4-N5 7°; N7-N8-Si9-C10 122°; N8-Si9-C11-C12 50°; Si9-C11-C12-S13 -170°; C11-C12-S13-C14 78°	0.028
3	C1-C2-C4-N5 11°; N7-N8-Si9-C10 113°; N8-Si9-C11-C12 55°; Si9-C11-C12-S13 -178°; C11-C12-S13-C14 68°	0.046
4	C1-C2-C4-N5 -1°; N7-N8-Si9-C10 -2°; N8-Si9-C11-C12 159°; Si9-C11-C12-S13 51°; C11-C12-S13-C14 64°	0.097
5	C1-C2-C4-N5 11°; N7-N8-Si9-C10 -8°; N8-Si9-C11-C12 178°; Si9-C11-C12-S13 -166°; C11-C12-S13-C14 68°	0.109

CC(=O)c1nnsc1[P@@](C)C/C(O)=C(/F)[Si](C)(C)C:

conformer	shape	relative energy (eV)
1	C1-C2-C4-N5 4°; S7-C8-P9-C10 8°; C8-P9-C11-C12 -50°; P9-C11-C12-O13 76°; C11-C12-O13-H28 -179°	0.000
2	C1-C2-C4-N5 5°; S7-C8-P9-C10 8°; C8-P9-C11-C12 -169°; P9-C11-C12-O13 83°; C11-C12-O13-H28 -180°	0.009
3	C1-C2-C4-N5 4°; S7-C8-P9-C10 10°; C8-P9-C11-C12 -68°; P9-C11-C12-O13 65°; C11-C12-O13-H28 179°	0.027
4	C1-C2-C4-N5 6°; S7-C8-P9-C10 9°; C8-P9-C11-C12 -111°; P9-C11-C12-O13 -72°; C11-C12-O13-H28 179°	0.044
5	C1-C2-C4-N5 -4°; S7-C8-P9-C10 -110°; C8-P9-C11-C12 175°; P9-C11-C12-O13 76°; C11-C12-O13-H28 -179°	0.090

CC(=O)c1noc(C(=O)O)n1:

conformer	shape	relative energy (eV)
1	C1-C2-C4-N5 1°; O6-C7-C8-O9 0°; C7-C8-O10-H15 0°; hydrogen bond O10-H···N11 2.19 Å	0.000
2	C1-C2-C4-N5 0°; O6-C7-C8-O9 0°; C7-C8-O10-H15 -180°	0.031
3	C1-C2-C4-N5 -180°; O6-C7-C8-O9 1°; C7-C8-O10-H15 -180°	0.066
4	C1-C2-C4-N5 180°; O6-C7-C8-O9 180°; C7-C8-O10-H15 180°	0.074
5	C1-C2-C4-N5 -179°; O6-C7-C8-O9 0°; C7-C8-O10-H15 0°; hydrogen bond O10-H···N11 2.20 Å	0.084